Bonds broken and formed (computed, isolated molecules, 298.15 K, bond dissociation enthalpies in kJ/mol, machine-learned potential, ±2 kJ/mol)

C=CC=CC(=C)c1ccc([N+](=O)[O-])cc1 + ammonia (N) -> C=C(N)c1ccc([N+](=O)[O-])cc1 + 1,3-butadiene (C=CC=C): ΔH 33.6 kJ/mol
  broken: C-C in C=CC=CC(=C)c1ccc([N+](=O)[O-])cc1 447.8, N-H in ammonia (N) 448.6
  formed: C-N in C=C(N)c1ccc([N+](=O)[O-])cc1 395.2, C-H in 1,3-butadiene (C=CC=C) 467.6

C=CCC(=C)C=C + hydrogen ([H][H]) -> ethylene (C=C) + C=CCC=C: ΔH -5.5 kJ/mol
  broken: C-C in C=CCC(=C)C=C 473.1, H-H in hydrogen ([H][H]) 435.4
  formed: C-H in ethylene (C=C) 462.1, C-H in C=CCC=C 451.9